## Cube of single atoms of H and Li, H11Li7, calculated

Start (Å):
H (1.52, -0.06, -0.15); H (3.06, 0.03, 0.01); H (3.13, 1.38, 0.07); Li (3.17, 2.84, -0.08); H (2.03, 3.23, 0.06); Li (0.50, 3.21, -0.15); H (0.04, 2.28, -0.01); H (-0.04, 0.06, 2.42); H (2.14, 0.02, 3.19); H (3.16, 0.45, 3.22); Li (3.29, 2.04, 3.21); H (2.85, 3.16, 3.17); H (1.47, 3.13, 3.13); Li (-0.03, 3.03, 3.19); Li (-0.05, 1.57, 3.22); Li (3.24, 0.05, 1.64); Li (3.24, 3.26, 1.61); H (-0.08, 3.28, 1.62)

Relaxed: H7Li7 and 2 H2
Energy released: 507 kcal/mol, ±2%

Heated to 2200 K, 1.5 ps at each temperature: H3Li3, H2Li2, 2 H2 (hydrogen) and 2 HLi